Computed electron affinities of radicals (gas phase, 298.15 K, ±0.02 eV)

radical: anion, electron affinity (eV)
- [O]CCCCCC[N+](=O)[O-]: O=[N+]([O-])CCCCCC[O-], 2.457
- [C]#Cc1ccc(Br)nn1: [C-]#Cc1ccc(Br)nn1, 3.853